Tautomers (computed, isolated molecules, 298.15 K, ±0.6 kcal/mol):

tautomer A	tautomer B	ΔH (A to B) (kcal/mol)	ΔG (A to B) (kcal/mol)	B at equilibrium (%)
C=C(O)OC1=CC=CNC1=C(C)C	CC(=O)Oc1cccnc1C(C)C	-49.4	-49.0	>99
C=C(O)Oc1cccnc1C(C)C	CC(=O)Oc1cccnc1C(C)C	-24.4	-24.9	>99
CC(=O)OC1=CC=CNC1=C(C)C	CC(=O)Oc1cccnc1C(C)C	-25.2	-24.5	>99